**Geometry, calculated (gas phase, Å, at the energy minimum)**

26
C9H15NO
C 0.5763 -1.6777 -1.0280
H 2.6296 -3.4755 -0.5977
C -1.0827 2.2893 0.5571
C 2.7162 -1.5253 0.4611
H -0.2013 -0.9792 1.4313
H -3.3117 0.6484 0.2413
H 3.4701 -0.8078 0.7449
H 3.9912 -2.3963 -1.1424
C -0.7577 1.0258 1.2798
H 0.3521 -1.9636 -2.0545
C -0.2668 -0.4656 -0.6903
C 3.0272 -2.4735 -0.6647
H -2.9520 1.3999 -1.1346
H -0.6973 2.2627 -0.4591
H -2.7734 3.5099 0.0548
C -0.4253 -0.1640 0.7546
H -2.9977 2.5872 1.5252
H -0.8168 1.0788 2.3630
H 0.3184 -2.5074 -0.3652
H 2.3869 -0.5288 -1.4772
H -0.6197 3.1253 1.0872
O -0.7499 0.2196 -1.5744
C 2.0447 -1.3582 -0.8726
C -2.6029 2.5336 0.5088
N -3.3757 1.5442 -0.2260
H 2.1181 -1.9017 1.2778
SMILES: NCC/C=C\C(=O)CC1CC1